**Reaction enthalpies from bond strengths, calculated (isolated molecules, 298.15 K, bond dissociation enthalpies in kJ/mol, machine-learned potential, ±2 kJ/mol)**

CC(=O)C=C(O)F + F -> OC(F)=CF + CC=O; broken C-C in CC(=O)C=C(O)F 479.6, F-H in F 570.3; formed C-F in OC(F)=CF 510.2, C-H in CC=O 372.9; ΔH 1049.9 - 883.1 = 166.8 kJ/mol

CC(=O)C=C(O)O + OO -> O + O=C(C=C(O)O)CO; broken H-C in CC(=O)C=C(O)O 399.6, O-O in OO 209.5; formed H-O in O 496.4, C-O in O=C(C=C(O)O)CO 380.1; ΔH 609.1 - 876.5 = -267.4 kJ/mol